# Calculated enthalpies of homolysis (isolated molecules, 298.15 K, some bonds left out, ±2 kJ/mol)

## COc1ccc(C(C)=CCC(=O)O)cc1

bond: radicals formed | enthalpy of homolysis (kJ/mol)
- C-C: COc1cc[c]cc1 + C[C]=CCC(=O)O | 475.6
- C-H: COc1[c]cc(C(C)=CCC(=O)O)cc1 + [H] | 469.8
- C-H: COc1c[c]c(C(C)=CCC(=O)O)cc1 + [H] | 468.7
- C-H: COc1ccc(C(C)=[C]CC(=O)O)cc1 + [H] | 459.7
- C-O: COc1ccc(C(C)=CC[C]=O)cc1 + [OH] | 455.4
- O-H: COc1ccc(C(C)=CCC([O])=O)cc1 + [H] | 453.9
- C-O: C[O] + CC(=CCC(=O)O)c1cc[c]cc1 | 427.1
- C-H: [CH2]Oc1ccc(C(C)=CCC(=O)O)cc1 + [H] | 408.7
- C-C: [CH]=C(C)c1ccc(OC)cc1 + [CH2]C(=O)O | 404.2
- C-C: COc1ccc([C]=CCC(=O)O)cc1 + [CH3] | 393.6
- C-H: [CH2]C(=CCC(=O)O)c1ccc(OC)cc1 + [H] | 365.3
- C-H: COc1ccc(C(C)=C[CH]C(=O)O)cc1 + [H] | 321.0
- C-C: [CH2]C=C(C)c1ccc(OC)cc1 + O=[C]O | 309.3
- C-O: [CH3] + CC(=CCC(=O)O)c1ccc([O])cc1 | 262.5

## CC(N=O)N(C)C

- C-H: [CH2]N(C)C(C)N=O + [H] | 384.1
- C-H: C[C](N=O)N(C)C + [H] | 273.1
- C-C: [CH3] + CN(C)[CH]N=O | 238.4
- C-N: C[CH]N=O + C[N]C | 207.3
- C-N: C[CH]N(C)C + [N]=O | 141.7

## COC(COc1ccncn1)P(C)C

- C-H: COC(COc1[c]cncn1)P(C)C + [H] | 483.1
- C-H: COC(COc1ccn[c]n1)P(C)C + [H] | 454.5
- C-H: COC(COc1c[c]ncn1)P(C)C + [H] | 451.6
- C-O: COC(C[O])P(C)C + [c]1ccncn1 | 438.3
- C-H: [CH2]P(C)C(COc1ccncn1)OC + [H] | 407.8
- C-H: COC([CH]Oc1ccncn1)P(C)C + [H] | 405.7
- C-H: [CH2]OC(COc1ccncn1)P(C)C + [H] | 402.8
- C-H: CO[C](COc1ccncn1)P(C)C + [H] | 381.1
- C-O: [CH2]C(OC)P(C)C + [O]c1ccncn1 | 338.1
- C-C: CO[CH]P(C)C + [CH2]Oc1ccncn1 | 337.0
- C-O: C[O] + CP(C)[CH]COc1ccncn1 | 331.7
- C-O: [CH3] + CP(C)C([O])COc1ccncn1 | 314.4
- C-P: COC(COc1ccncn1)[P]C + [CH3] | 310.9
- C-P: CO[CH]COc1ccncn1 + C[P]C | 273.3